Bond lengths and angles, calculated (isolated molecules, atoms numbered as in the SMILES, hydrogens last)

CC(=O)[C@H]1C[C@H]1/C=C\C1CCC1:

bond	length (Å)
C1-C2	1.506
C2=O3	1.214
C2-C4	1.487
C4-C5	1.500
C5-C6	1.496
C6-C7	1.474
C7=C8	1.339
C8-C9	1.486
C9-C10	1.552
C10-C11	1.543
C11-C12	1.543
C6-C4	1.540
C12-C9	1.551
C1-H13	1.090
C1-H14	1.085
C1-H15	1.091
C4-H16	1.081
C5-H17	1.079
C5-H18	1.081
C6-H19	1.080
C7-H20	1.082
C8-H21	1.086
C9-H22	1.090
C10-H23	1.088
C10-H24	1.090
C11-H25	1.089
C11-H26	1.087
C12-H27	1.090
C12-H28	1.088

angle	value (degrees)
C1-C2-O3	121.9
C1-C2-C4	115.9
O3-C2-C4	122.2
C2-C4-C5	119.0
C2-C4-C6	118.7
C5-C4-C6	58.9
C4-C5-C6	61.9
C5-C6-C7	120.2
C5-C6-C4	59.2
C7-C6-C4	120.7
C6-C7-C8	125.6
C7-C8-C9	127.9
C8-C9-C10	118.3
C8-C9-C12	118.5

CC(=O)[C@H]1C[C@@H]1/C=C/C1CCC1:

bond	length (Å)
C1-C2	1.505
C2=O3	1.215
C2-C4	1.485
C4-C5	1.508
C5-C6	1.490
C6-C7	1.472
C7=C8	1.335
C8-C9	1.488
C9-C10	1.543
C10-C11	1.544
C11-C12	1.543
C6-C4	1.526
C12-C9	1.553
C1-H13	1.091
C1-H14	1.090
C1-H15	1.085
C4-H16	1.081
C5-H17	1.080
C5-H18	1.079
C6-H19	1.082
C7-H20	1.086
C8-H21	1.087
C9-H22	1.094
C10-H23	1.090
C10-H24	1.088
C11-H25	1.087
C11-H26	1.089
C12-H27	1.088
C12-H28	1.090

angle	value (degrees)
C1-C2-O3	122.1
C1-C2-C4	116.5
O3-C2-C4	121.4
C2-C4-C5	117.4
C2-C4-C6	116.4
C5-C4-C6	58.8
C4-C5-C6	61.2
C5-C6-C7	120.3
C5-C6-C4	60.0
C7-C6-C4	118.4
C6-C7-C8	123.9
C7-C8-C9	125.2
C8-C9-C10	121.1
C8-C9-C12	119.1

CC(=O)[C@H]1C[C@H]1/C=C\CCO:

bond	length (Å)
C1-C2	1.503
C2=O3	1.217
C2-C4	1.483
C4-C5	1.510
C5-C6	1.487
C6-C7	1.485
C7=C8	1.337
C8-C9	1.497
C9-C10	1.527
C10-O11	1.417
C6-C4	1.534
C1-H12	1.090
C1-H13	1.090
C1-H14	1.085
C4-H15	1.080
C5-H16	1.079
C5-H17	1.081
C6-H18	1.082
C7-H19	1.082
C8-H20	1.085
C9-H21	1.093
C9-H22	1.090
C10-H23	1.088
C10-H24	1.095
O11-H25	0.963

angle	value (degrees)
C1-C2-O3	122.2
C1-C2-C4	116.4
O3-C2-C4	121.5
C2-C4-C5	118.5
C2-C4-C6	118.9
C5-C4-C6	58.5
C4-C5-C6	61.6
C5-C6-C7	120.3
C5-C6-C4	60.0
C7-C6-C4	122.2
C6-C7-C8	124.6
C7-C8-C9	125.5
C8-C9-C10	109.9
C9-C10-O11	112.0

CC(=O)[C@H]1C[C@@H]1/C=C/CCO:

bond	length (Å)
C1-C2	1.505
C2=O3	1.214
C2-C4	1.487
C4-C5	1.513
C5-C6	1.492
C6-C7	1.481
C7=C8	1.335
C8-C9	1.497
C9-C10	1.524
C10-O11	1.416
C6-C4	1.513
C1-H12	1.091
C1-H13	1.085
C1-H14	1.091
C4-H15	1.080
C5-H16	1.080
C5-H17	1.079
C6-H18	1.083
C7-H19	1.087
C8-H20	1.086
C9-H21	1.091
C9-H22	1.092
C10-H23	1.088
C10-H24	1.095
O11-H25	0.961

angle	value (degrees)
C1-C2-O3	122.2
C1-C2-C4	116.4
O3-C2-C4	121.4
C2-C4-C5	117.3
C2-C4-C6	116.5
C5-C4-C6	59.1
C4-C5-C6	60.5
C5-C6-C7	120.8
C5-C6-C4	60.4
C7-C6-C4	121.0
C6-C7-C8	125.9
C7-C8-C9	124.3
C8-C9-C10	111.0
C9-C10-O11	111.9

CC(=O)[C@H]1C[C@@H]1/C=C\CCO:

bond	length (Å)
C1-C2	1.505
C2=O3	1.214
C2-C4	1.486
C4-C5	1.506
C5-C6	1.493
C6-C7	1.472
C7=C8	1.339
C8-C9	1.498
C9-C10	1.526
C10-O11	1.415
C6-C4	1.527
C1-H12	1.090
C1-H13	1.091
C1-H14	1.085
C4-H15	1.081
C5-H16	1.080
C5-H17	1.079
C6-H18	1.080
C7-H19	1.086
C8-H20	1.085
C9-H21	1.089
C9-H22	1.092
C10-H23	1.095
C10-H24	1.088
O11-H25	0.961

angle	value (degrees)
C1-C2-O3	122.2
C1-C2-C4	116.4
O3-C2-C4	121.3
C2-C4-C5	117.5
C2-C4-C6	116.3
C5-C4-C6	59.0
C4-C5-C6	61.2
C5-C6-C7	119.5
C5-C6-C4	59.8
C7-C6-C4	117.7
C6-C7-C8	126.4
C7-C8-C9	126.3
C8-C9-C10	110.7
C9-C10-O11	111.9

CC(=O)[C@H]1C[C@@H]1/C=C/CCl:

bond	length (Å)
C1-C2	1.505
C2=O3	1.215
C2-C4	1.486
C4-C5	1.514
C5-C6	1.483
C6-C7	1.478
C7=C8	1.334
C8-C9	1.485
C9-Cl10	1.800
C6-C4	1.525
C1-H11	1.085
C1-H12	1.090
C1-H13	1.090
C4-H14	1.081
C5-H15	1.079
C5-H16	1.079
C6-H17	1.083
C7-H18	1.086
C8-H19	1.083
C9-H20	1.085
C9-H21	1.086

angle	value (degrees)
C1-C2-O3	122.2
C1-C2-C4	116.5
O3-C2-C4	121.3
C2-C4-C5	117.4
C2-C4-C6	116.9
C5-C4-C6	58.4
C4-C5-C6	61.2
C5-C6-C7	122.3
C5-C6-C4	60.4
C7-C6-C4	118.2
C6-C7-C8	125.4
C7-C8-C9	122.6
C8-C9-Cl10	110.5